Reaction enthalpies from bond strengths (calculated, isolated molecules, 298.15 K, bond dissociation enthalpies in kcal/mol, ±0.5 kcal/mol):

CNC(=O)CO + hydrogen peroxide (OO) -> O=C(O)CO + CNO
Broken: C-N in CNC(=O)CO 98.9, O-O in hydrogen peroxide (OO) 50.1
Formed: C-O in O=C(O)CO 110.6, N-O in CNO 63.0
ΔH = 149.0 - 173.6 = -24.6 kcal/mol